Isomers of C8H15NS, calculated (gas phase, 298.15 K, ±0.2 kcal/mol)

isomer: enthalpy above the lowest of these (kcal/mol)
C1CSC[C@@H]2CCN[C@@H]2C1: 1.1
C1CSC[C@@H]2CCN[C@H]2C1: 0.0